Computed electron affinities of radicals (gas phase, 298.15 K, ±0.5 kcal/mol)

| radical | anion | electron affinity (kcal/mol) |
| --- | --- | --- |
| CC#C[NH] | CC#C[NH-] | 31.4 |
| C#C[C](N)C(=O)OCC(C)(C)C | C#C[C-](N)C(=O)OCC(C)(C)C | 33.6 |
| C#CC([NH])C(=O)OCC(C)(C)C | C#CC([NH-])C(=O)OCC(C)(C)C | 36.4 |
| CC(=O)N[C](CC1CCC1)C(=O)O | CC(=O)N[C-](CC1CCC1)C(=O)O | 39.5 |
| CCCS[CH]C(N)=O | CCCS[CH-]C(N)=O | 40.8 |
| NC(=O)[CH]OC(=O)CCO | NC(=O)[CH-]OC(=O)CCO | 46.3 |
| CC(C)(C)[CH]C(=O)C=Cc1cccs1 | CC(C)(C)[CH-]C(=O)C=Cc1cccs1 | 51.2 |
| NC(=O)[CH]PO | NC(=O)[CH-]PO | 51.6 |
| NC(=O)CP[O] | NC(=O)CP[O-] | 58.1 |
| NC(=O)COC(=O)[CH]CO | NC(=O)COC(=O)[CH-]CO | 58.7 |
| CCCSCC([NH])=O | CCCSCC([NH-])=O | 69.5 |
| [C]#CC(N)C(=O)OCC(C)(C)C | [C-]#CC(N)C(=O)OCC(C)(C)C | 78.8 |
| [NH]C(=O)CPO | [NH-]C(=O)CPO | 81.5 |
| [NH]C(=O)COC(=O)CCO | [NH-]C(=O)COC(=O)CCO | 83.8 |
| CC(=O)[N]C(CC1CCC1)C(=O)O | CC(=O)[N-]C(CC1CCC1)C(=O)O | 85.2 |
| CC(=O)NC(CC1CCC1)C([O])=O | CC(=O)NC(CC1CCC1)C(=O)[O-] | 93.8 |
| [O]C(=O)c1nnon1 | O=C([O-])c1nnon1 | 102.6 |